Calculated dissociation curves (gas phase, molecules kept rigid in the shapes that they have in contact, zero with the same shapes far apart, ±0.1 kcal/mol)

COCCO and uracil (O=c1cc[nH]c(=O)[nH]1), O···H:

distance (Å): energy (kcal/mol)
1.42: -3.7
1.62: -12.9
1.82: -14.9
2.02: -13.9
2.22: -11.8
2.52: -8.6
2.82: -6.0
3.32: -3.2
3.82: -1.7
4.82: -0.5
5.82: -0.2
7.82: 0.0

C[C@@H](Br)[N+](=O)[O-] and trimethylamine (CN(C)C), N···N:

2.59: -4.0
2.79: -7.0
2.99: -7.7
3.19: -7.3
3.39: -6.5
3.69: -5.2
3.99: -4.0
4.49: -2.5
4.99: -1.7
5.99: -0.8
6.99: -0.4
8.99: -0.1

C=CN(C)CS and dimethyl sulfide (CSC), N···S:

2.87: -2.3
3.07: -4.1
3.27: -4.6
3.47: -4.3
3.67: -3.8
3.97: -2.9
4.27: -2.2
4.77: -1.3
5.27: -0.8
6.27: -0.3
7.27: -0.2
9.27: -0.1

COCC(C)C and bromomethane (CBr), C···Br:

3.41: -2.1
3.61: -3.9
3.81: -4.3
4.01: -4.1
4.21: -3.6
4.51: -2.8
4.81: -2.1
5.31: -1.3
5.81: -0.8
6.81: -0.3
7.81: -0.2
9.81: -0.1

C[C@@H]([SiH3])Br and aniline (Nc1ccccc1), Br···C:

3.43: -3.8
3.63: -6.1
3.83: -6.7
4.03: -6.3
4.23: -5.7
4.53: -4.5
4.83: -3.4
5.33: -2.2
5.83: -1.4
6.83: -0.6
7.83: -0.3
9.83: -0.1

CBCN and toluene (Cc1ccccc1), B···C:

2.58: -3.0
2.78: -5.7
2.98: -6.3
3.18: -6.0
3.38: -5.2
3.68: -4.0
3.98: -2.9
4.48: -1.7
4.98: -1.0
5.98: -0.4
6.98: -0.2
8.98: 0.0